Relaxed molecules: calculated positions (Å); atoms in the order of the SMILES, hydrogens last

## COC/C(O)=C\C(=O)CNC(C)=O

atom x y z
C1 0.254 -1.022 4.679
O2 0.001 0.171 3.965
C3 0.006 -0.035 2.568
C4 -0.334 1.286 1.925
O5 -0.594 2.285 2.771
C6 -0.389 1.504 0.595
C7 -0.117 0.461 -0.373
O8 0.155 -0.699 -0.080
C9 -0.182 0.884 -1.826
N10 0.102 -0.241 -2.667
C11 0.053 -0.139 -4.016
C12 0.335 -1.407 -4.781
O13 -0.211 0.915 -4.573
H14 0.238 -0.774 5.735
H15 1.230 -1.431 4.414
H16 -0.515 -1.768 4.467
H17 -0.727 -0.792 2.277
H18 0.982 -0.384 2.221
H19 -0.492 1.929 3.666
H20 -0.640 2.495 0.244
H21 0.529 1.697 -1.995
H22 -1.171 1.297 -2.038
H23 0.300 -1.109 -2.198
H24 0.673 -2.222 -4.145
H25 -0.576 -1.709 -5.296
H26 1.088 -1.196 -5.535

## CS/C=C\C=C\[SiH3]

atom x y z
C1 -1.362 3.573 0.000
S2 -0.673 2.047 -0.665
C3 0.156 1.467 0.757
C4 0.581 0.203 0.936
C5 0.356 -0.886 0.007
C6 0.848 -2.130 0.176
Si7 0.542 -3.505 -1.022
H8 -2.088 3.364 0.781
H9 -0.570 4.215 0.381
H10 -1.858 4.076 -0.825
H11 0.363 2.219 1.508
H12 1.135 -0.022 1.838
H13 -0.252 -0.668 -0.866
H14 1.456 -2.308 1.061
H15 -0.299 -2.993 -2.123
H16 1.812 -4.016 -1.575
H17 -0.146 -4.637 -0.367

## CC(=O)Oc1ccc([Si](C)(C)C)[nH]1

atom x y z
C1 -2.821 -3.215 2.709
C2 -1.897 -2.230 2.064
O3 -1.010 -1.636 2.623
O4 -2.201 -2.099 0.755
C5 -1.503 -1.254 -0.076
C6 -1.764 -1.073 -1.409
C7 -0.807 -0.126 -1.857
C8 0.000 0.241 -0.795
Si9 1.423 1.430 -0.734
C10 1.634 2.130 -2.449
C11 2.972 0.535 -0.195
C12 1.058 2.793 0.492
N13 -0.456 -0.477 0.299
H14 -2.737 -4.177 2.210
H15 -3.850 -2.874 2.604
H16 -2.562 -3.311 3.757
H17 -2.539 -1.562 -1.972
H18 -0.717 0.255 -2.861
H19 1.846 1.342 -3.172
H20 2.463 2.838 -2.473
H21 0.735 2.655 -2.774
H22 3.236 -0.252 -0.901
H23 3.816 1.223 -0.121
H24 2.840 0.070 0.784
H25 1.899 3.483 0.569
H26 0.871 2.387 1.488
H27 0.177 3.361 0.195
H28 -0.105 -0.459 1.239

## Fc1cc(C(F)(F)F)on1

atom x y z
F1 -2.687 -0.352 -1.662
C2 -1.647 -0.455 -0.871
C3 -0.611 0.503 -0.734
C4 0.180 -0.095 0.183
C5 1.464 0.329 0.820
F6 1.807 1.534 0.367
F7 2.449 -0.519 0.539
F8 1.350 0.397 2.143
O9 -0.315 -1.281 0.563
N10 -1.500 -1.509 -0.124
H11 -0.489 1.447 -1.227

## CC(=O)O[C@@H](C)COC(F)(F)F

atom x y z
C1 2.186 1.897 -1.396
C2 1.307 1.559 -0.231
O3 1.582 1.732 0.930
O4 0.142 1.025 -0.649
C5 -0.794 0.661 0.382
C6 -2.154 0.609 -0.273
C7 -0.385 -0.644 1.025
O8 -0.488 -1.675 0.032
C9 -0.083 -2.884 0.430
F10 1.206 -2.904 0.789
F11 -0.777 -3.337 1.480
F12 -0.246 -3.729 -0.571
H13 1.685 2.629 -2.027
H14 3.126 2.296 -1.035
H15 2.356 1.007 -1.995
H16 -0.757 1.421 1.162
H17 -2.160 -0.120 -1.079
H18 -2.908 0.324 0.459
H19 -2.411 1.585 -0.677
H20 0.636 -0.583 1.393
H21 -1.061 -0.867 1.851

## C=C(C)N(C(=O)O)C(=O)O

atom x y z
C1 1.958 -0.502 0.075
C2 0.762 -0.279 -0.454
C3 0.435 -0.211 -1.906
N4 -0.366 -0.089 0.438
C5 -0.652 1.144 0.954
O6 -1.570 1.391 1.718
O7 0.191 2.087 0.526
C8 -1.202 -1.230 0.641
O9 -0.941 -2.261 0.094
O10 -2.236 -1.055 1.441
H11 2.098 -0.545 1.145
H12 2.816 -0.644 -0.564
H13 -0.310 -0.964 -2.156
H14 1.326 -0.387 -2.504
H15 0.030 0.770 -2.159
H16 -0.099 2.903 0.950
H17 -2.243 -0.126 1.761

## NC(=O)[C@@H](O)CC(=O)COC(F)(F)F

atom x y z
N1 3.245 1.201 0.705
C2 2.225 0.707 -0.024
O3 1.758 1.253 -1.010
C4 1.702 -0.648 0.465
O5 1.811 -0.777 1.869
C6 0.285 -0.854 -0.052
C7 -0.589 0.297 0.373
O8 -0.458 0.837 1.453
C9 -1.599 0.856 -0.607
O10 -2.077 -0.117 -1.540
C11 -3.105 -0.855 -1.099
F12 -4.208 -0.129 -0.902
F13 -2.833 -1.456 0.069
F14 -3.368 -1.783 -1.997
H15 3.601 2.111 0.479
H16 3.466 0.771 1.583
H17 2.350 -1.416 0.040
H18 1.125 -0.204 2.237
H19 -0.120 -1.775 0.370
H20 0.281 -0.944 -1.135
H21 -1.075 1.599 -1.206
H22 -2.418 1.328 -0.069

## O=CCC(O)O

atom x y z
O1 1.103 -1.612 -0.566
C2 1.460 -0.612 0.015
C3 0.638 0.644 0.133
C4 -0.856 0.423 -0.030
O5 -1.194 -0.212 -1.224
O6 -1.257 -0.320 1.099
H7 2.461 -0.574 0.474
H8 0.994 1.333 -0.637
H9 0.839 1.107 1.099
H10 -1.374 1.383 -0.054
H11 -0.636 -1.000 -1.275
H12 -2.178 -0.561 0.966